Conformers, computed (gas phase, atoms numbered as in the SMILES, hydrogens last, from a machine-learned potential, ±0.004 eV):

COC(=O)[C@H]1CC[C@H]1CF

| conformer | shape | energy above the lowest (eV) |
| --- | --- | --- |
| 1 | C1-O2-C3-O4 -5°; O2-C3-C5-C6 161°; C7-C8-C9-F10 172° | 0.000 |
| 2 | C1-O2-C3-O4 -5°; O2-C3-C5-C6 -178°; C7-C8-C9-F10 48° | 0.021 |
| 3 | C1-O2-C3-O4 1°; O2-C3-C5-C6 29°; C7-C8-C9-F10 51° | 0.025 |
| 4 | C1-O2-C3-O4 -1°; O2-C3-C5-C6 165°; C7-C8-C9-F10 -72° | 0.032 |
| 5 | C1-O2-C3-O4 -1°; O2-C3-C5-C6 43°; C7-C8-C9-F10 -66° | 0.062 |

COC(=O)[C@H]1CC[C@H]1CO

| conformer | shape | energy above the lowest (eV) |
| --- | --- | --- |
| 1 | C1-O2-C3-O4 -1°; O2-C3-C5-C6 138°; C7-C8-C9-O10 42°; C8-C9-O10-H22 73°; hydrogen bond O10-H···O4 1.93 Å | 0.000 |
| 2 | C1-O2-C3-O4 -1°; O2-C3-C5-C6 179°; C7-C8-C9-O10 176°; C8-C9-O10-H22 -66° | 0.025 |
| 3 | C1-O2-C3-O4 -5°; O2-C3-C5-C6 156°; C7-C8-C9-O10 173°; C8-C9-O10-H22 -160° | 0.080 |
| 4 | C1-O2-C3-O4 1°; O2-C3-C5-C6 -170°; C7-C8-C9-O10 -177°; C8-C9-O10-H22 -49° | 0.088 |
| 5 | C1-O2-C3-O4 -1°; O2-C3-C5-C6 132°; C7-C8-C9-O10 168°; C8-C9-O10-H22 -174° | 0.123 |

COC(=O)[C@H]1CC[C@H]1Cl

| conformer | shape | energy above the lowest (eV) |
| --- | --- | --- |
| 1 | C1-O2-C3-O4 -4°; O2-C3-C5-C6 165° | 0.000 |
| 2 | C1-O2-C3-O4 -3°; O2-C3-C5-C6 -173° | 0.045 |
| 3 | C1-O2-C3-O4 4°; O2-C3-C5-C6 -28° | 0.055 |
| 4 | C1-O2-C3-O4 1°; O2-C3-C5-C6 7° | 0.089 |
| 5 | C1-O2-C3-O4 -179°; O2-C3-C5-C6 170° | 0.320 |

COC(=O)[C@H]1CC[C@@H]1Cl

| conformer | shape | energy above the lowest (eV) |
| --- | --- | --- |
| 1 | C1-O2-C3-O4 0°; O2-C3-C5-C6 126° | 0.000 |
| 2 | C1-O2-C3-O4 2°; O2-C3-C5-C6 -136° | 0.059 |
| 3 | C1-O2-C3-O4 1°; O2-C3-C5-C6 96° | 0.086 |
| 4 | C1-O2-C3-O4 0°; O2-C3-C5-C6 -105° | 0.155 |